Isomers (computed, isolated molecules, 298.15 K)

**C8H11NO (±1.9 kJ/mol)**

isomer                    ΔH relative to the lowest isomer listed (kJ/mol)
CCc1ccc(C(C)=O)[nH]1      0.0
CCc1ccc(CO)nc1            31.3
c1cc2c(o1)NCCCC2          89.9
CCCC(=O)/C=C/CC#N         96.9
CCc1coc(C2CC2)n1          121.5
C#C[C@@H]1CCN(C)C(=O)C1   154.6
C#C[C@@H]1CCN(C(C)=O)C1   159.8
C=C/C=C(\N)C(=O)CC=C      161.9
C=CCc1cc(CC)on1           199.2
COC/C=C/C=C/CC#N          201.5
C=C(C)[C@@H]1C=C1NC(C)=O  249.8
C#CC[C@@H](/C=C\N)OC=C    330.8

**C16H28N4O3S (±4 kJ/mol)**

isomer                                                   ΔH relative to the lowest isomer listed (kJ/mol)
CCOc1cncc(CCC[C@@H]2CCN[C@@](C)(S(N)(=O)=O)CC2)n1        0.0
C[C@@H]1CCCC[C@H]1OC[C@@H]1C[C@]1(CCO)[C@H](N)Nc1nsnc1O  67.6

**C7H15N3O2 (±0.9 kJ/mol)**

isomer                              ΔH relative to the lowest isomer listed (kJ/mol)
CC[C@@H]1N[C@H](N)OC[C@@H]1C(N)=O   0.0
CC[C@@H]1N[C@@H](N)OC[C@@H]1C(N)=O  6.6
CC[C@@H]1N[C@H](N)OC[C@H]1C(N)=O    7.4
CC[C@@H]1N[C@@H](N)OC[C@H]1C(N)=O   16.0

**C10H11F3O2S (±1.1 kJ/mol)**

isomer                                  ΔH relative to the lowest isomer listed (kJ/mol)
C[S@@](=O)[C@H](O)Cc1ccc(C(F)(F)F)cc1   0.0
C[S@@](=O)[C@@H](O)Cc1ccc(C(F)(F)F)cc1  4.7

**C10H14N4O8S (±1.4 kJ/mol)**

isomer                                       ΔH relative to the lowest isomer listed (kJ/mol)
COc1ccc(C(=O)OC(OC)(OC)S(=O)(=O)N/C=N\O)nn1  0.0
COc1ccc(C(=O)OC(OC)(OC)S(=O)(=O)N/C=N/O)nn1  12.7

**C13H21FN6O (±1.3 kJ/mol)**

isomer                                        ΔH relative to the lowest isomer listed (kJ/mol)
N[C@@]12CCCCC[C@]1(COc1cncnn1)[C@H](F)NCN2    0.0
N[C@@]12CCCCC[C@@]1(COc1cncnn1)[C@@H](F)NCN2  11.3
N[C@@]12CCCCC[C@]1(COc1cncnn1)[C@@H](F)NCN2   13.8
N[C@@]12CCCCC[C@@]1(COc1cncnn1)[C@H](F)NCN2   17.0